## Computed conformers of N#C[C@H]1CC[C@@H](c2ccccc2)C1 (isolated molecules, atoms numbered as in the SMILES, hydrogens last, machine-learned potential, ±0.1 kcal/mol)

| conformer | shape | energy above the lowest (kcal/mol) |
| --- | --- | --- |
| 1 | C5-C6-C7-C8 -116° | 0.00 |
| 2 | C5-C6-C7-C8 -120° | 0.43 |
| 3 | C5-C6-C7-C8 -122° | 0.46 |
| 4 | C5-C6-C7-C8 -86° | 0.76 |